## Enthalpies of isomers of C7H11NO4 (computed, isolated molecules, 298.15 K, from a machine-learned potential, ±0.9 kJ/mol)

| isomer | enthalpy above the lowest of these (kJ/mol) |
| --- | --- |
| NC(=O)C(=O)/C=C/[C@H](O)CCO | 0 |
| NC(=O)C(=O)/C=C\[C@H](O)CCO | 3 |